Electron affinities of radicals (calculated, gas phase, 298.15 K, machine-learned potential, ±0.5 kcal/mol):

| radical | anion | electron affinity (kcal/mol) |
| --- | --- | --- |
| [NH]C1COC2SCCC12 | [NH-]C1COC2SCCC12 | 30.8 |
| CC(C)COC(=O)[C](O)Cl | CC(C)COC(=O)[C-](O)Cl | 34.2 |